Computed conformers of CC(=O)c1nccc(O)n1 (gas phase, atoms numbered as in the SMILES, hydrogens last, machine-learned potential, ±0.1 kcal/mol)

conformer: shape | energy above the lowest (kcal/mol)
- 1: C1-C2-C4-N5 0°; C7-C8-O9-H16 180° | 0.00
- 2: C1-C2-C4-N5 180°; C7-C8-O9-H16 180° | 1.37
- 3: C1-C2-C4-N5 -180°; C7-C8-O9-H16 1° | 5.70
- 4: C1-C2-C4-N5 0°; C7-C8-O9-H16 0° | 5.75